Bonds broken and formed (computed, gas phase, 298.15 K, bond dissociation enthalpies in kcal/mol, ±0.6 kcal/mol)

COC(O)C(=O)OCCc1ccccc1 + methane, C -> dimethyl ether, COC + O=C(CO)OCCc1ccccc1
Broken: O-C in COC(O)C(=O)OCCc1ccccc1 76.3, C-H in methane, C 104.7
Formed: O-C in dimethyl ether, COC 83.5, C-H in O=C(CO)OCCc1ccccc1 84.7
ΔH = 181.0 - 168.2 = 12.8 kcal/mol

COC(O)C(=O)OCOC(C)=O + hydrogen fluoride, F -> CC(=O)F + COC(O)C(=O)OCO
Broken: C-O in COC(O)C(=O)OCOC(C)=O 96.5, F-H in hydrogen fluoride, F 136.3
Formed: C-F in CC(=O)F 121.7, O-H in COC(O)C(=O)OCO 107.5
ΔH = 232.8 - 229.2 = 3.6 kcal/mol